Bond lengths and angles of C[C@]12C[C@H](OC(F)(F)F)N[C@]1(NCF)[C@@H](CCO)S[C@@H](C(=O)O)O2, computed (isolated molecules, atoms numbered as in the SMILES, hydrogens last)

bond: length (Å)
C1-C2: 1.526
C2-C3: 1.523
C3-C4: 1.531
C4-O5: 1.470
O5-C6: 1.333
C6-F7: 1.342
C6-F8: 1.321
C6-F9: 1.343
C4-N10: 1.420
N10-C11: 1.436
C11-N12: 1.461
N12-C13: 1.389
C13-F14: 1.431
C11-C15: 1.529
C15-C16: 1.529
C16-C17: 1.519
C17-O18: 1.429
C15-S19: 1.842
S19-C20: 1.863
C20-C21: 1.526
C21=O22: 1.198
C21-O23: 1.333
C20-O24: 1.403
C11-C2: 1.562
O24-C2: 1.418
C1-H25: 1.088
C1-H26: 1.090
C1-H27: 1.087
C3-H28: 1.086
C3-H29: 1.086
C4-H30: 1.090
N10-H31: 1.010
N12-H32: 1.009
C13-H33: 1.086
C13-H34: 1.087
C15-H35: 1.087
C16-H36: 1.089
C16-H37: 1.093
C17-H38: 1.091
C17-H39: 1.094
O18-H40: 0.959
C20-H41: 1.088
O23-H42: 0.972

angle: value (degrees)
C1-C2-C3: 109.4
C1-C2-C11: 115.0
C1-C2-O24: 110.5
C3-C2-C11: 101.7
C3-C2-O24: 111.3
C11-C2-O24: 108.7
C2-C3-C4: 102.6
C3-C4-O5: 110.8
C3-C4-N10: 105.6
O5-C4-N10: 107.4
C4-O5-C6: 115.5
O5-C6-F7: 112.7
O5-C6-F8: 108.8
O5-C6-F9: 112.9